Calculated conformers (isolated molecules, atoms numbered as in the SMILES, hydrogens last, from a machine-learned potential, ±0.1 kcal/mol)

C=C[C@@H](N/C=C/Oc1ccccc1)[N+](=O)[O-]:

| conformer | shape | energy above the lowest (kcal/mol) |
| --- | --- | --- |
| 1 | C1-C2-C3-N4 13°; C2-C3-N4-C5 -173°; C3-N4-C5-C6 -120°; C5-C6-O7-C8 -138°; C6-O7-C8-C9 21° | 0.00 |
| 2 | C1-C2-C3-N4 135°; C2-C3-N4-C5 180°; C3-N4-C5-C6 11°; C5-C6-O7-C8 140°; C6-O7-C8-C9 -17° | 0.09 |
| 3 | C1-C2-C3-N4 132°; C2-C3-N4-C5 -177°; C3-N4-C5-C6 4°; C5-C6-O7-C8 -139°; C6-O7-C8-C9 19° | 1.23 |
| 4 | C1-C2-C3-N4 16°; C2-C3-N4-C5 -174°; C3-N4-C5-C6 3°; C5-C6-O7-C8 9°; C6-O7-C8-C9 78° | 2.24 |

C=C[C@@H](N/C=C\Oc1ccccc1)[N+](=O)[O-]:

| conformer | shape | energy above the lowest (kcal/mol) |
| --- | --- | --- |
| 1 | C1-C2-C3-N4 135°; C2-C3-N4-C5 -176°; C3-N4-C5-C6 -146°; C5-C6-O7-C8 -149°; C6-O7-C8-C9 27° | 0.00 |
| 2 | C1-C2-C3-N4 13°; C2-C3-N4-C5 -169°; C3-N4-C5-C6 -159°; C5-C6-O7-C8 -72°; C6-O7-C8-C9 172° | 0.44 |
| 3 | C1-C2-C3-N4 26°; C2-C3-N4-C5 61°; C3-N4-C5-C6 147°; C5-C6-O7-C8 -75°; C6-O7-C8-C9 176° | 2.00 |
| 4 | C1-C2-C3-N4 119°; C2-C3-N4-C5 54°; C3-N4-C5-C6 147°; C5-C6-O7-C8 -68°; C6-O7-C8-C9 169° | 2.41 |

CS[C@@H]1CC[C@@H](CCl)C1=O:

| conformer | shape | energy above the lowest (kcal/mol) |
| --- | --- | --- |
| 1 | C1-S2-C3-C4 -173°; C5-C6-C7-Cl8 -65° | 0.00 |
| 2 | C1-S2-C3-C4 -169°; C5-C6-C7-Cl8 57° | 0.22 |
| 3 | C1-S2-C3-C4 74°; C5-C6-C7-Cl8 57° | 1.06 |
| 4 | C1-S2-C3-C4 -62°; C5-C6-C7-Cl8 57° | 1.72 |
| 5 | C1-S2-C3-C4 -62°; C5-C6-C7-Cl8 -65° | 1.97 |